## Calculated reaction thermochemistry (gas phase, 298.15 K, from a machine-learned potential, ±3 kJ/mol)

reaction: type | heat of reaction (kJ/mol) | Gibbs energy of reaction (kJ/mol)
CC(=O)O (acetic acid) + Oc1cc(CF)[nH]n1 -> CC(=O)Oc1cc(CF)[nH]n1 + O (water): reverse of the hydrolysis of the C(=O)-O bond | 16 | 21
CC(=O)Oc1cc(C(F)Cl)[nH]n1 + Cl (hydrogen chloride) -> CC(=O)Oc1cc(CF)[nH]n1 + ClCl (chlorine): reverse of the chlorination of a saturated carbon | 122 | 118
CC(=O)Oc1n[nH]c(CF)c1Cl + Cl (hydrogen chloride) -> CC(=O)Oc1cc(CF)[nH]n1 + ClCl (chlorine): reverse of the chlorination of the aromatic ring | 107 | 105
CC(=O)Oc1n[nH]c(CF)c1[N+](=O)[O-] + O (water) -> CC(=O)Oc1cc(CF)[nH]n1 + O[N+](=O)[O-] (nitric acid): reverse of the nitration of the aromatic ring with nitric acid | 121 | 111